Conformers (calculated, gas phase, atoms numbered as in the SMILES, hydrogens last, from a machine-learned potential, ±0.1 kcal/mol):

CC(=O)OC/C=C\C1CCC1

conformer	shape	energy above the lowest (kcal/mol)
1	C1-C2-O4-C5 176°; C2-O4-C5-C6 -84°; O4-C5-C6-C7 113°; C6-C7-C8-C9 -124°	0.00
2	C1-C2-O4-C5 -180°; C2-O4-C5-C6 -80°; O4-C5-C6-C7 -118°; C6-C7-C8-C9 134°	0.97
3	C1-C2-O4-C5 180°; C2-O4-C5-C6 -177°; O4-C5-C6-C7 -126°; C6-C7-C8-C9 -121°	1.00
4	C1-C2-O4-C5 -179°; C2-O4-C5-C6 -179°; O4-C5-C6-C7 -126°; C6-C7-C8-C9 -127°	1.01

NS(=O)(=O)[C@H]1CCCCS1

conformer	shape	energy above the lowest (kcal/mol)
1	H11-N1-S2-O3 173°; N1-S2-C5-C6 175°; S2 on C5 axial	0.00
2	H11-N1-S2-O3 -1°; N1-S2-C5-C6 54°; S2 on C5 axial	2.17
3	H11-N1-S2-O3 -115°; N1-S2-C5-C6 -82°; S2 on C5 axial	2.81
4	H11-N1-S2-O3 13°; N1-S2-C5-C6 -60°; S2 on C5 equatorial	3.21
5	H11-N1-S2-O3 -8°; N1-S2-C5-C6 172°; S2 on C5 equatorial	3.30

COc1ccc(C)nc1

conformer	shape	energy above the lowest (kcal/mol)
1	C1-O2-C3-C4 180°	0.00
2	C1-O2-C3-C4 -1°	0.29

COC(=O)[C@]1(B(O)O)SC[C@H]2CNCC[C@H]21

conformer	shape	energy above the lowest (kcal/mol)
1	C1-O2-C3-O4 0°; O2-C3-C5-B6 143°; C3-C5-B6-O7 -152°; C5-B6-O7-H20 3°; C5-B6-O8-H21 -7°; hydrogen bond O8-H···O4 1.90 Å	0.00
2	C1-O2-C3-O4 1°; O2-C3-C5-B6 -141°; C3-C5-B6-O7 162°; C5-B6-O7-H20 174°; C5-B6-O8-H21 -1°; hydrogen bond O8-H···O4 1.87 Å	0.17
3	C1-O2-C3-O4 1°; O2-C3-C5-B6 124°; C3-C5-B6-O7 38°; C5-B6-O7-H20 -6°; C5-B6-O8-H21 4°; hydrogen bond O7-H···O4 1.97 Å	0.57
4	C1-O2-C3-O4 -2°; O2-C3-C5-B6 -79°; C3-C5-B6-O7 166°; C5-B6-O7-H20 175°; C5-B6-O8-H21 -174°	6.78

COC(=O)[C@]1(B(O)O)SC[C@@H]2CNCC[C@@H]21

conformer	shape	energy above the lowest (kcal/mol)
1	C1-O2-C3-O4 0°; O2-C3-C5-B6 -66°; C3-C5-B6-O7 54°; C5-B6-O7-H20 -8°; C5-B6-O8-H21 6°; C10 on C11 axial; C5 on C16 equatorial	0.00
2	C1-O2-C3-O4 -1°; O2-C3-C5-B6 -61°; C3-C5-B6-O7 -46°; C5-B6-O7-H20 -177°; C5-B6-O8-H21 -3°; C10 on C11 axial; C5 on C16 equatorial	4.41
3	C1-O2-C3-O4 0°; O2-C3-C5-B6 -63°; C3-C5-B6-O7 142°; C5-B6-O7-H20 177°; C5-B6-O8-H21 -175°; C10 on C11 axial; C5 on C16 equatorial	5.40
4	C1-O2-C3-O4 0°; O2-C3-C5-B6 91°; C3-C5-B6-O7 -94°; C5-B6-O7-H20 -5°; C5-B6-O8-H21 -178°	6.80
5	C1-O2-C3-O4 -1°; O2-C3-C5-B6 -44°; C3-C5-B6-O7 -54°; C5-B6-O7-H20 -177°; C5-B6-O8-H21 -3°; C10 on C11 equatorial; C5 on C16 axial	6.82

C#CC[C@H](C#N)NC(C)=O

conformer	shape	energy above the lowest (kcal/mol)
1	C2-C3-C4-C5 65°; C3-C4-N7-C8 -80°; C4-N7-C8-C9 172°	0.00
2	C2-C3-C4-C5 66°; C3-C4-N7-C8 -83°; C4-N7-C8-C9 175°	0.09
3	C2-C3-C4-C5 -62°; C3-C4-N7-C8 -81°; C4-N7-C8-C9 180°	0.98
4	C2-C3-C4-C5 -178°; C3-C4-N7-C8 -117°; C4-N7-C8-C9 177°	1.43
5	C2-C3-C4-C5 -177°; C3-C4-N7-C8 -120°; C4-N7-C8-C9 179°	1.50